Geometry and vibrations (calculated, gas phase, Å, at the energy minimum)

**CSC1Cc2n[nH]nc2C1, C6H9N3S**

19
C6H9N3S
C -0.0674 -3.1172 -0.8912
S -1.3529 -1.8799 -0.6524
C -0.4059 -0.6395 0.2448
C -1.3517 0.5164 0.6894
C -0.4057 1.6684 0.6680
N -0.3720 2.9242 1.0965
N 0.8200 3.3283 0.6532
N 1.5581 2.4438 -0.0200
C 0.7697 1.3757 -0.0128
C 0.7824 -0.0153 -0.5506
H 0.3358 -3.4419 0.0663
H 0.7331 -2.7359 -1.5211
H -0.5307 -3.9673 -1.3855
H -0.0019 -1.1071 1.1448
H -1.7989 0.3146 1.6594
H -2.1584 0.6580 -0.0332
H 1.1593 4.2534 0.8420
H 0.5738 -0.0283 -1.6220
H 1.7133 -0.5505 -0.3755

Harmonic vibrations (cm^-1): 55, 78, 153, 181, 252, 256, 280, 336, 472, 484, 504, 689, 701, 726, 731, 751, 824, 925, 928, 972, 980, 995, 1017, 1056, 1146, 1157, 1174, 1186, 1206, 1251, 1272, 1315, 1331, 1359, 1432, 1454, 1477, 1490, 1492, 1501, 1539, 1588, 3042, 3044, 3049, 3053, 3114, 3123, 3129, 3148, 3686
Zero-point energy: 95.9 kcal/mol
Entropy at 298.15 K (vibrations below 60 cm^-1 counted as 60): 398.9 J/(mol K)
Rotational constants (GHz): 3.650, 0.637, 0.559

**C#Cc1ccc(CN)cc1, C9H9N**

19
C9H9N
C -4.0053 -1.9640 0.5834
C -2.9446 -1.4217 0.3879
C -1.6851 -0.7853 0.1526
C -0.4942 -1.4026 0.5502
C 0.7268 -0.7888 0.3158
C 0.7890 0.4519 -0.3196
C 2.1169 1.1007 -0.6132
N 3.0568 0.9056 0.4876
C -0.3993 1.0682 -0.7047
C -1.6265 0.4599 -0.4773
H -4.9380 -2.4411 0.7525
H -0.5380 -2.3646 1.0400
H 1.6453 -1.2625 0.6305
H 1.9413 2.1516 -0.8670
H 2.5515 0.6303 -1.4976
H 2.7456 1.4127 1.3059
H 3.9669 1.2687 0.2404
H -0.3653 2.0361 -1.1882
H -2.5437 0.9449 -0.7791

Harmonic vibrations (cm^-1): 41, 90, 132, 189, 256, 276, 375, 409, 411, 495, 525, 556, 618, 651, 661, 694, 737, 822, 832, 859, 867, 972, 995, 1000, 1039, 1072, 1125, 1178, 1194, 1221, 1239, 1288, 1318, 1351, 1421, 1445, 1512, 1546, 1609, 1656, 1664, 2165, 2996, 3056, 3174, 3196, 3203, 3212, 3465, 3505, 3595
Zero-point energy: 97.1 kcal/mol
Entropy at 298.15 K (vibrations below 60 cm^-1 counted as 60): 395.4 J/(mol K)
Rotational constants (GHz): 4.620, 0.690, 0.613

**C[C@H]1CCC[C@H]1C1CC1, C9H16**

25
C9H16
C 0.6031 -1.9859 -0.9096
C 0.4412 -1.2201 0.3910
C 1.7165 -0.4978 0.8510
C 1.2409 0.6498 1.7712
C -0.2995 0.6174 1.7078
C -0.6187 -0.1063 0.3962
C -0.5137 0.8186 -0.7915
C -1.6840 1.6967 -1.1295
C -1.3229 0.5412 -2.0247
H -0.3271 -2.4728 -1.2039
H 1.3673 -2.7570 -0.8081
H 0.9023 -1.3197 -1.7188
H 0.1529 -1.9255 1.1775
H 2.4045 -1.1786 1.3509
H 2.2425 -0.0998 -0.0191
H 1.6198 1.6080 1.4174
H 1.5976 0.5283 2.7925
H -0.7470 1.6097 1.7561
H -0.6935 0.0351 2.5425
H -1.6290 -0.5263 0.4075
H 0.4635 1.2567 -0.9576
H -2.5673 1.5970 -0.5148
H -1.4924 2.6952 -1.4908
H -0.8893 0.7618 -2.9882
H -1.9676 -0.3257 -2.0051

Harmonic vibrations (cm^-1): 76, 98, 123, 172, 245, 263, 293, 324, 415, 520, 590, 660, 766, 787, 823, 836, 860, 892, 907, 919, 944, 972, 998, 1016, 1048, 1056, 1072, 1078, 1094, 1131, 1139, 1185, 1201, 1220, 1228, 1240, 1248, 1294, 1299, 1314, 1332, 1337, 1356, 1388, 1414, 1444, 1473, 1493, 1498, 1503, 1505, 1517, 1522, 3009, 3028, 3031, 3041, 3046, 3062, 3085, 3096, 3103, 3110, 3113, 3138, 3142, 3146, 3223, 3236
Zero-point energy: 145.4 kcal/mol
Entropy at 298.15 K (vibrations below 60 cm^-1 counted as 60): 391.5 J/(mol K)
Rotational constants (GHz): 2.305, 1.410, 1.028

**C[C@H]1CCC[C@@H]1C1CC1, C9H16**

25
C9H16
C 0.6202 -0.7856 2.0043
C -0.4761 -0.4614 1.0073
C -1.5245 0.5204 1.5295
C -2.2369 1.0604 0.2731
C -1.3085 0.7078 -0.9104
C 0.0004 0.2217 -0.2778
C 0.8288 -0.6394 -1.1866
C 1.7029 0.0052 -2.2245
C 2.3232 -0.6810 -1.0377
H 1.1404 0.1264 2.3049
H 0.2105 -1.2469 2.9032
H 1.3554 -1.4679 1.5794
H -0.9814 -1.3897 0.7130
H -1.0079 1.3324 2.0479
H -2.2087 0.0659 2.2454
H -2.4030 2.1338 0.3475
H -3.2147 0.5980 0.1474
H -1.1519 1.5421 -1.5927
H -1.7357 -0.1084 -1.4969
H 0.6015 1.0937 0.0143
H 0.3533 -1.5684 -1.4802
H 1.7273 1.0853 -2.2454
H 1.7930 -0.4700 -3.1891
H 2.8319 -1.6184 -1.2034
H 2.7602 -0.0559 -0.2727

Harmonic vibrations (cm^-1): 46, 91, 118, 156, 226, 251, 288, 356, 445, 455, 541, 624, 767, 776, 815, 830, 884, 897, 914, 925, 954, 976, 990, 1032, 1042, 1050, 1072, 1092, 1135, 1142, 1148, 1177, 1203, 1218, 1224, 1246, 1274, 1283, 1298, 1322, 1327, 1339, 1360, 1389, 1413, 1442, 1473, 1492, 1498, 1502, 1507, 1517, 1523, 2978, 2997, 3025, 3031, 3039, 3063, 3085, 3094, 3097, 3112, 3113, 3137, 3140, 3146, 3225, 3238
Zero-point energy: 145.2 kcal/mol
Entropy at 298.15 K (vibrations below 60 cm^-1 counted as 60): 397.0 J/(mol K)
Rotational constants (GHz): 2.579, 1.240, 0.901

**C=CC[P@](C)[C@]1(C)CO[C@H]2CCN(C[C@@H](O)NC(C)=O)[C@@H]2C1, C16H29N2O3P**

51
C16H29N2O3P
C 0.1306 -2.1704 -5.1904
C -0.2695 -0.9697 -4.7720
C -0.3227 -0.5536 -3.3355
P -2.0635 -0.6734 -2.6901
C -2.8902 0.4860 -3.8598
C -2.0077 0.3444 -1.1179
C -3.4032 0.2248 -0.4909
C -1.6910 1.8273 -1.3541
O -1.5138 2.5672 -0.1460
C -0.4525 1.9983 0.5789
C -0.1176 2.6932 1.8850
C 0.4408 1.5383 2.7493
N 0.3578 0.3256 1.9031
C 0.2424 -0.8978 2.6700
C 1.5193 -1.2039 3.4298
O 1.4030 -2.5067 3.9262
N 2.6429 -1.0714 2.5252
C 3.8929 -1.3334 2.9659
C 5.0210 -1.0473 2.0111
O 4.0912 -1.7850 4.0888
C -0.7722 0.5870 1.0248
C -0.9439 -0.2943 -0.1926
H 0.4662 -2.9252 -4.4913
H 0.1303 -2.4274 -6.2395
H -0.6044 -0.2428 -5.5030
H 0.2949 -1.2250 -2.7389
H 0.0640 0.4616 -3.2216
H -3.0327 -0.0296 -4.8081
H -3.8764 0.7492 -3.4795
H -2.3229 1.3998 -4.0397
H -3.4990 0.8776 0.3755
H -3.6024 -0.8016 -0.1835
H -4.1765 0.5172 -1.2029
H -0.7850 1.9362 -1.9624
H -2.5163 2.3099 -1.8729
H 0.4400 1.9497 -0.0618
H -1.0329 3.0964 2.3155
H 0.5901 3.5086 1.7619
H -0.1650 1.4098 3.6555
H 1.4711 1.7050 3.0603
H -0.5869 -0.8626 3.3906
H 0.0659 -1.7313 1.9892
H 1.6653 -0.5060 4.2612
H 2.2336 -2.6733 4.3911
H 2.4742 -0.6025 1.6503
H 5.6675 -1.9193 1.9640
H 4.6729 -0.7951 1.0122
H 5.6057 -0.2190 2.4068
H -1.7105 0.6177 1.6021
H -1.2482 -1.3128 0.0598
H 0.0232 -0.3505 -0.6997

Harmonic vibrations (cm^-1): 18, 29, 46, 47, 56, 58, 66, 85, 97, 102, 113, 130, 150, 174, 192, 207, 212, 236, 242, 255, 266, 290, 303, 310, 321, 372, 386, 398, 400, 422, 428, 461, 487, 496, 507, 548, 567, 583, 588, 613, 648, 665, 697, 705, 761, 773, 816, 819, 843, 880, 892, 897, 915, 923, 933, 942, 952, 974, 986, 989, 1004, 1020, 1021, 1024, 1043, 1063, 1071, 1087, 1095, 1106, 1140, 1143, 1155, 1158, 1171, 1192, 1210, 1218, 1226, 1233, 1236, 1252, 1266, 1272, 1284, 1298, 1306, 1311, 1320, 1324, 1328, 1337, 1374, 1382, 1390, 1392, 1401, 1407, 1411, 1422, 1429, 1447, 1456, 1469, 1476, 1481, 1481, 1489, 1493, 1498, 1499, 1505, 1505, 1516, 1530, 1555, 1685, 1719, 2939, 2966, 2973, 2979, 2996, 3012, 3026, 3031, 3034, 3035, 3058, 3076, 3077, 3084, 3090, 3097, 3104, 3113, 3120, 3122, 3129, 3132, 3140, 3144, 3154, 3158, 3238, 3611, 3735
Zero-point energy: 278.7 kcal/mol
Entropy at 298.15 K (vibrations below 60 cm^-1 counted as 60): 698.6 J/(mol K)
Rotational constants (GHz): 0.362, 0.130, 0.110